Conformers (calculated, isolated molecules, atoms numbered as in the SMILES, hydrogens last, from a machine-learned potential, ±0.4 kJ/mol)

**COC(C)(C)CCO**

conformer: shape | energy above the lowest (kJ/mol)
1: C1-O2-C3-C4 50°; O2-C3-C6-C7 -59°; C3-C6-C7-O8 63°; C6-C7-O8-H22 -46°; hydrogen bond O8-H···O2 1.98 Å | 0.0
2: C1-O2-C3-C4 -61°; O2-C3-C6-C7 -57°; C3-C6-C7-O8 71°; C6-C7-O8-H22 -43°; hydrogen bond O8-H···O2 1.94 Å | 0.7
3: C1-O2-C3-C4 178°; O2-C3-C6-C7 -52°; C3-C6-C7-O8 176°; C6-C7-O8-H22 -179° | 10.0
4: C1-O2-C3-C4 -177°; O2-C3-C6-C7 50°; C3-C6-C7-O8 -174°; C6-C7-O8-H22 -63° | 11.2
5: C1-O2-C3-C4 -62°; O2-C3-C6-C7 57°; C3-C6-C7-O8 180°; C6-C7-O8-H22 174° | 11.9

**COC(C)(C)CN(C)C**

1: C1-O2-C3-C4 54°; O2-C3-C6-N7 -69°; C3-C6-N7-C8 76° | 0.0
2: C1-O2-C3-C4 -71°; O2-C3-C6-N7 -76°; C3-C6-N7-C8 79° | 0.5
3: C1-O2-C3-C4 -64°; O2-C3-C6-N7 178°; C3-C6-N7-C8 125° | 1.4
4: C1-O2-C3-C4 -166°; O2-C3-C6-N7 177°; C3-C6-N7-C8 116° | 4.7
5: C1-O2-C3-C4 -151°; O2-C3-C6-N7 -59°; C3-C6-N7-C8 -138° | 5.5

**COC(C)(C)COC(C)=O**

1: C1-O2-C3-C4 -47°; O2-C3-C6-O7 59°; C3-C6-O7-C8 -101°; C6-O7-C8-C9 174° | 0.0
2: C1-O2-C3-C4 -171°; O2-C3-C6-O7 -55°; C3-C6-O7-C8 179°; C6-O7-C8-C9 180° | 4.3
3: C1-O2-C3-C4 60°; O2-C3-C6-O7 177°; C3-C6-O7-C8 106°; C6-O7-C8-C9 179° | 4.3
4: C1-O2-C3-C4 -68°; O2-C3-C6-O7 53°; C3-C6-O7-C8 105°; C6-O7-C8-C9 -179° | 4.5
5: C1-O2-C3-C4 67°; O2-C3-C6-O7 79°; C3-C6-O7-C8 100°; C6-O7-C8-C9 -180° | 4.5

**COCC(C)(C)C(=O)OC**

1: C1-O2-C3-C4 178°; O2-C3-C4-C5 63°; C3-C4-C7-O8 130°; C4-C7-O9-C10 -180° | 0.0
2: C1-O2-C3-C4 -175°; O2-C3-C4-C5 178°; C3-C4-C7-O8 51°; C4-C7-O9-C10 -180° | 0.9
3: C1-O2-C3-C4 180°; O2-C3-C4-C5 -61°; C3-C4-C7-O8 -1°; C4-C7-O9-C10 179° | 1.4
4: C1-O2-C3-C4 -180°; O2-C3-C4-C5 63°; C3-C4-C7-O8 130°; C4-C7-O9-C10 -178° | 3.7

**COCC(C)(C)C(F)(F)F**

1: C1-O2-C3-C4 -180°; O2-C3-C4-C5 61°; C3-C4-C7-F8 -60° | 0.0
2: C1-O2-C3-C4 132°; O2-C3-C4-C5 47°; C3-C4-C7-F8 -57° | 10.2

**COCC(C)(C)C(N)=O**

1: C1-O2-C3-C4 -178°; O2-C3-C4-C5 52°; C3-C4-C7-N8 30°; C4-C7-N8-H21 8°; hydrogen bond N8-H···O2 1.98 Å | 0.0
2: C1-O2-C3-C4 178°; O2-C3-C4-C5 -62°; C3-C4-C7-N8 -130°; C4-C7-N8-H21 -178° | 9.9
3: C1-O2-C3-C4 -180°; O2-C3-C4-C5 -60°; C3-C4-C7-N8 179°; C4-C7-N8-H21 178° | 11.1